Calculated geometry (gas phase, Å, at the energy minimum)

26
C7H17OP
H -0.3140 0.8107 1.2230
C -1.9558 -3.2293 0.0983
H 1.7041 3.5776 -2.0527
C -0.6923 -0.6931 -0.2573
H 1.7925 4.7409 -0.7326
H -1.5102 -3.5328 -0.8484
C 0.6715 -2.8135 1.1222
H 0.5588 -3.6868 1.7627
H 2.0641 2.4179 0.1416
H -1.6899 -0.3366 -0.5280
C 0.1396 0.4620 0.2935
H 0.2310 4.3079 -1.4238
H -2.9377 -2.7968 -0.0853
H 0.7149 1.2588 -1.6204
H -0.2394 -1.1083 -1.1621
H 1.3645 -2.1241 1.6008
P -0.9360 -2.0140 0.9527
C 0.2579 1.6160 -0.6921
H -0.7435 1.9682 -0.9572
H 1.1421 0.1079 0.5495
H -2.0756 -4.1021 0.7380
O -1.5032 -1.5477 2.2342
C 1.2093 3.9177 -1.1425
H 0.6024 3.1426 0.7726
H 1.0723 -3.1213 0.1571
C 1.0725 2.7782 -0.1436

Structure: CCCCCP(C)(C)=O

19
C6H9ClO3
H -1.5005 0.8455 1.0015
O 1.7369 0.3187 1.1120
H 0.4700 1.5586 2.1708
Cl -1.8037 -1.6963 2.1992
C -0.6036 0.2724 0.7725
H -1.4189 0.3162 -1.9473
H -1.6463 -1.4099 -0.1235
H 0.9898 -1.0935 -2.1679
O 2.4269 0.3168 -1.0186
H 0.4640 -0.1547 2.6484
C -0.9683 -1.2005 0.6960
C 0.0941 0.7884 -0.4913
H 0.0968 0.9084 -2.6273
C 0.4905 0.5313 1.8079
O 0.0338 -1.0808 -2.0596
H 0.0169 1.8810 -0.4957
H -0.0933 -1.8353 0.5918
C -0.3347 0.2687 -1.8554
C 1.5496 0.4646 -0.2134

Structure: O=C1OC[C@H](CCl)[C@@H]1CO

24
C11H8N2O3
O 1.4583 -2.2198 1.6151
C -2.7160 -0.0854 0.7899
C -4.2076 -0.3303 -1.1377
C -1.7813 -0.1689 -1.4383
N 2.6553 -1.1623 -0.0429
C 1.7124 -1.2351 0.9791
H 3.1362 -1.9741 -0.3970
C -1.4363 0.0430 1.3106
C 2.8030 0.1030 -0.5664
H 0.3371 -0.0139 -1.5796
O 1.4824 2.1253 -0.3223
H 2.7935 1.3991 1.0923
H -1.9241 -0.2491 -2.5058
C -0.5085 -0.0402 -0.9066
C -0.3242 0.0677 0.4729
H -3.5761 -0.1048 1.4426
H 0.9598 0.3979 2.1403
O 3.4100 0.4173 -1.5584
N -5.2713 -0.4446 -1.5809
C 1.0534 0.1444 1.0873
C -2.8893 -0.1927 -0.5891
H -1.3011 0.1208 2.3805
C 2.0549 1.0517 0.3593
H 2.0794 2.3510 -1.0448

Structure: N#Cc1ccc([C@H]2C(=O)NC(=O)[C@H]2O)cc1